Calculated acidities (gas phase, 298.15 K, from a machine-learned potential, ±0.5 kcal/mol)

CS(=O)(=O)CC(N=O)C(F)(F)F

ion formed: atom | deprotonation enthalpy (kcal/mol)
CS(=O)(=O)[CH-]C(N=O)C(F)(F)F: C | 341.0
[CH2-]S(=O)(=O)CC(N=O)C(F)(F)F: C | 355.4

CS(=O)(=O)CC(O)N=O

CS(=O)(=O)CC([O-])N=O: O | 342.2
CS(=O)(=O)[CH-]C(O)N=O: C | 349.3
[CH2-]S(=O)(=O)CC(O)N=O: C | 356.1